**Electron affinities of radicals (computed, isolated molecules, 298.15 K, machine-learned potential, ±2 kJ/mol)**

radical: anion, electron affinity (kJ/mol)
NC(=O)[C]1COC(c2ccccc2)C1: NC(=O)[C-]1COC(c2ccccc2)C1, 162
[CH2]S(=O)N1CCCO1: [CH2-]S(=O)N1CCCO1, 182
[CH2]C(=O)OC(=N)Cc1ccc(F)cc1: [CH2-]C(=O)OC(=N)Cc1ccc(F)cc1, 244
[NH]C(=O)C1COC(c2ccccc2)C1: [NH-]C(=O)C1COC(c2ccccc2)C1, 306